Calculated conformers (isolated molecules, atoms numbered as in the SMILES, hydrogens last, ±0.1 kcal/mol):

Nc1ccc(CO[SiH2]CF)cc1:

conformer: shape, relative energy (kcal/mol)
1: H13-N1-C2-C3 158°; C4-C5-C6-O7 70°; C5-C6-O7-Si8 55°; C6-O7-Si8-C9 -78°; O7-Si8-C9-F10 -170°, 0.00
2: H13-N1-C2-C3 157°; C4-C5-C6-O7 69°; C5-C6-O7-Si8 50°; C6-O7-Si8-C9 -76°; O7-Si8-C9-F10 -56°, 0.24
3: H13-N1-C2-C3 -157°; C4-C5-C6-O7 -74°; C5-C6-O7-Si8 -58°; C6-O7-Si8-C9 -64°; O7-Si8-C9-F10 65°, 0.73
4: H13-N1-C2-C3 27°; C4-C5-C6-O7 62°; C5-C6-O7-Si8 96°; C6-O7-Si8-C9 -49°; O7-Si8-C9-F10 76°, 1.09

N#Cc1ccc(N2C[C@@H]2B(O)O)cc1:

1: C5-C6-N7-C8 -127°; C8-C9-B10-O11 119°; C9-B10-O11-H20 -179°; C9-B10-O12-H21 -5°, 0.00
2: C5-C6-N7-C8 -127°; C8-C9-B10-O11 118°; C9-B10-O11-H20 0°; C9-B10-O12-H21 -5°, 2.51

C#COB(O)c1ccc(/N=N/c2cnnc3c2CC3)c(NC)c1:

1: C2-O3-B4-O5 0°; O3-B4-O5-H25 0°; O3-B4-C6-C7 1°; C8-C9-N10-N11 -2°; N10-N11-C12-C13 -178°, 0.00
2: C2-O3-B4-O5 -1°; O3-B4-O5-H25 0°; O3-B4-C6-C7 0°; C8-C9-N10-N11 0°; N10-N11-C12-C13 179°, 0.05
3: C2-O3-B4-O5 1°; O3-B4-O5-H25 0°; O3-B4-C6-C7 179°; C8-C9-N10-N11 0°; N10-N11-C12-C13 0°, 1.15
4: C2-O3-B4-O5 -1°; O3-B4-O5-H25 179°; O3-B4-C6-C7 176°; C8-C9-N10-N11 -3°; N10-N11-C12-C13 -179°, 2.76
5: C2-O3-B4-O5 0°; O3-B4-O5-H25 177°; O3-B4-C6-C7 -10°; C8-C9-N10-N11 3°; N10-N11-C12-C13 178°, 3.61